# Enthalpies of isomers (computed, gas phase, 298.15 K)

## C11H11FO (±0.02 eV)

| isomer | ΔH relative to the lowest isomer listed (eV) |
| --- | --- |
| C=C[C@H](F)O/C=C\c1ccccc1 | 0.000 |
| C=CCO/C=C\c1ccc(F)cc1 | 0.244 |
| C=CO[C@H](C=C)c1ccc(F)cc1 | 0.291 |
| C=C[C@H](O/C=C\F)c1ccccc1 | 0.560 |

## C9H18BF3N3O4PS (±0.014 eV)

| isomer | ΔH relative to the lowest isomer listed (eV) |
| --- | --- |
| CP(C)[C@]1(OC(F)(F)F)C[C@H](B(O)O/C=N\O)[C@@H](NN)CS1 | 0.000 |
| CP(C)[C@]1(OC(F)(F)F)C[C@H](B(O)O/C=N/O)[C@@H](NN)CS1 | 0.028 |

## C9H20SSi (±0.02 eV)

| isomer | ΔH relative to the lowest isomer listed (eV) |
| --- | --- |
| C[Si](C)(C)[C@H]1CCCCCS1 | 0.000 |
| CS[C@H]1CC[C@@H]([Si](C)(C)C)C1 | 0.070 |

## C9H6ClF3O (±0.01 eV)

| isomer | ΔH relative to the lowest isomer listed (eV) |
| --- | --- |
| FC(F)(F)O/C=C\c1ccc(Cl)cc1 | 0.000 |
| FC(F)(F)O/C=C/c1ccc(Cl)cc1 | 0.020 |

## C13H15NO2S2 (±0.012 eV)

| isomer | ΔH relative to the lowest isomer listed (eV) |
| --- | --- |
| CS[C@H]1NCS[C@@H]1C(=O)CC(=O)c1ccccc1 | 0.000 |
| CS[C@H]1NCS[C@H]1C(=O)CC(=O)c1ccccc1 | 0.067 |

## C15H23N3O2 (±0.013 eV)

| isomer | ΔH relative to the lowest isomer listed (eV) |
| --- | --- |
| O=C(Nc1ccc[nH]1)N[C@H]1COCC[C@@H]2CCCC[C@@H]21 | 0.000 |
| O=C(Nc1ccc[nH]1)N[C@H]1COCC[C@@H]2CCCC[C@H]21 | 0.123 |
| O=C(Nc1ccc[nH]1)N[C@H]1COCC[C@H]2CCCC[C@H]21 | 0.133 |
| O=C(Nc1ccc[nH]1)N[C@H]1COCC[C@H]2CCCC[C@@H]21 | 0.158 |

## C6H7F3O5 (±0.03 eV)

| isomer | ΔH relative to the lowest isomer listed (eV) |
| --- | --- |
| CC(=O)OC[C@H](OC(F)(F)F)C(=O)O | 0.000 |
| COC(=O)[C@H](COC(F)(F)F)C(=O)O | 0.070 |
| CC(=O)O[C@H](O)C(=O)OCC(F)(F)F | 0.225 |
| CC(=O)OCOC(=O)[C@H](O)C(F)(F)F | 0.333 |
| COC(=O)[C@H](O)C(=O)OCC(F)(F)F | 0.607 |

## C6H9BO3 (±0.009 eV)

| isomer | ΔH relative to the lowest isomer listed (eV) |
| --- | --- |
| CC#C/C=C\[C@H](O)B(O)O | 0.000 |
| CC#C/C=C/[C@H](O)B(O)O | 0.015 |